**Heats of reaction (computed, gas phase, 298.15 K, from a machine-learned potential, ±1 kcal/mol)**

reaction                                                                                              type                                             heat of reaction (kcal/mol)  Gibbs energy of reaction (kcal/mol)
Cc1ccc(CO[SiH2]c2ccc(C#N)cc2)cc1 + C -> C#N + Cc1ccc(CO[SiH2]c2ccc(C)cc2)cc1                          exchange of groups with methane                  10.3                         8.6
Cc1ccc(CO[SiH2]c2ccc(C#N)cc2)cc1 + O[N+](=O)[O-] -> Cc1ccc(CO[SiH2]c2ccc(C#N)cc2)cc1[N+](=O)[O-] + O  nitration of the aromatic ring with nitric acid  -28.9                        -26.2
Cc1ccc(CO[SiH2]c2ccc(C#N)cc2)cc1 + O[N+](=O)[O-] -> Cc1ccc(CO[SiH2]c2ccc(C#N)cc2[N+](=O)[O-])cc1 + O  nitration of the aromatic ring with nitric acid  -30.7                        -28.4
Cc1ccc(CO[SiH2]c2ccc(C#N)cc2)cc1 + O -> Cc1ccc(CO[SiH2]c2ccc(C(N)=O)cc2)cc1                           addition of water to the C≡N bond                -18.0                        -6.0
Cc1ccc(CO[SiH2]c2ccc(C#N)cc2)cc1 + ClCl -> N#Cc1ccc([SiH2]OCc2ccc(CCl)cc2)cc1 + Cl                    chlorination of a saturated carbon               -27.0                        -25.8
Cc1ccc(CO[SiH2]c2ccc(C#N)cc2)cc1 + ClCl -> Cc1ccc(CO[SiH2]c2ccc(C#N)cc2)cc1Cl + Cl                    chlorination of the aromatic ring                -30.7                        -29.2
Cc1ccc(CO[SiH2]c2ccc(C#N)cc2)cc1 + ClCl -> Cc1ccc(C(Cl)O[SiH2]c2ccc(C#N)cc2)cc1 + Cl                  chlorination of a saturated carbon               -31.0                        -30.2
Cc1ccc(CO[SiH2]c2ccc(C#N)cc2)cc1 + ClCl -> Cc1ccc(CO[SiH2]c2ccc(C#N)cc2)c(Cl)c1 + Cl                  chlorination of the aromatic ring                -29.3                        -28.5
Cc1ccc(CO[SiH3])cc1 + C -> CO[SiH3] + Cc1ccc(C)cc1                                                    exchange of groups with methane                  4.7                          2.0
Cc1ccc(CO[SiH3])cc1 + O[N+](=O)[O-] -> Cc1ccc(CO[SiH3])cc1[N+](=O)[O-] + O                            nitration of the aromatic ring with nitric acid  -28.6                        -26.7
Cc1ccc(CO[SiH3])cc1 + ClCl -> [SiH3]OCc1ccc(CCl)cc1 + Cl                                              chlorination of a saturated carbon               -27.1                        -26.0
Cc1ccc(CO[SiH3])cc1 + ClCl -> Cc1ccc(CO[SiH3])c(Cl)c1 + Cl                                            chlorination of the aromatic ring                -30.2                        -29.8
Cc1ccc(CO[SiH3])cc1 + ClCl -> Cc1ccc(CO[SiH3])cc1Cl + Cl                                              chlorination of the aromatic ring                -30.1                        -28.9
Cc1ccc(CO[SiH3])cc1 + O[N+](=O)[O-] -> Cc1ccc(CO[SiH3])c([N+](=O)[O-])c1 + O                          nitration of the aromatic ring with nitric acid  -29.4                        -27.7
Cc1ccc(CO[SiH3])cc1 + ClCl -> Cc1ccc(C(Cl)O[SiH3])cc1 + Cl                                            chlorination of a saturated carbon               -32.6                        -32.0